## Reaction energies (calculated, isolated molecules, 298.15 K, ±3 kJ/mol)

reaction: reaction enthalpy (kJ/mol)
CC(CCC#N)C1CC1 + methane (C) ⇌ acetonitrile (CC#N) + CCC(C)C1CC1: 15
CC(CCC#N)C1CC1 + hydrogen ([H][H]) ⇌ CC(C)C(C)CCC#N: -146
CC(CCC#N)Cc1ccccc1 + nitric acid (O[N+](=O)[O-]) ⇌ CC(CCC#N)Cc1ccccc1[N+](=O)[O-] + water (O): -119
CC(CCC#N)Cc1ccccc1 + chlorine (ClCl) ⇌ CC(CCC#N)C(Cl)c1ccccc1 + hydrogen chloride (Cl): -122
CC(CCC#N)N(C)C + methane (C) ⇌ hydrogen cyanide (C#N) + CCCC(C)N(C)C: 50
CC(CCC#N)N(C)C + water (O) ⇌ CC(CCC(N)=O)N(C)C: -75
CC(CCC#N)N=[N+]=[N-] + chlorine (ClCl) ⇌ CC(Cl)(CCC#N)N=[N+]=[N-] + hydrogen chloride (Cl): -131
CC(CCC#N)N=[N+]=[N-] + chlorine (ClCl) ⇌ N#CCCC(CCl)N=[N+]=[N-] + hydrogen chloride (Cl): -110
CC(CCC#N)OP(=O)(O)O + chlorine (ClCl) ⇌ N#CCCC(CCl)OP(=O)(O)O + hydrogen chloride (Cl): -110
CC(CCC#N)OP(=O)(O)O + methane (C) ⇌ ethane (CC) + N#CCCCOP(=O)(O)O: 28
CC(CCC#N)S(C)(=O)=O + methane (C) ⇌ CC(C)S(C)(=O)=O + CCC#N: 10
CC(CCC#N)S(C)(=O)=O + chlorine (ClCl) ⇌ CC(Cl)(CCC#N)S(C)(=O)=O + hydrogen chloride (Cl): -111
CC(CCC#N)c1ccccc1 + chlorine (ClCl) ⇌ CC(c1ccccc1)C(Cl)CC#N + hydrogen chloride (Cl): -121
CC(CCC#N)c1ccccc1 + nitric acid (O[N+](=O)[O-]) ⇌ CC(CCC#N)c1cccc([N+](=O)[O-])c1 + water (O): -124
CC(CCC(=O)O)C(=O)O ⇌ CCC(C)C(=O)O + carbon dioxide (O=C=O): -25
CC(CCC(=O)O)C(=O)O + chlorine (ClCl) ⇌ CC(C(=O)O)C(Cl)CC(=O)O + hydrogen chloride (Cl): -118